# Effects of one substituent, computed (isolated molecules, 298.15 K, ±2 kJ/mol)

## Bond dissociation enthalpy

substituent: molecule | product | bond dissociation enthalpy (kJ/mol)
trifluoromethyl: COCC(OC(C)=O)C(F)(F)F | COC[CH]C(F)(F)F + CC([O])=O | 368.4
ethyl: CCC(COC)OC(C)=O | CC[CH]COC + CC([O])=O | 378.5
phenyl: COCC(OC(C)=O)c1ccccc1 | COC[CH]c1ccccc1 + CC([O])=O | 327.0
acetoxy: COCC(OC(C)=O)OC(C)=O | COC[CH]OC(C)=O + CC([O])=O | 378.1
H: COCCOC(C)=O | [CH2]COC + CC([O])=O | 371.7
hydroxy: COCC(O)OC(C)=O | COC[CH]O + CC([O])=O | 382.0

substituent: molecule | product | bond dissociation enthalpy (kJ/mol)
peroxycarboxy: CC(C)(C)c1ccc(C(=O)OO)cc1 | CC(C)(C)c1[c]cc(C(=O)OO)cc1 + [H] | 468.2
vinyl: C=Cc1ccc(C(C)(C)C)cc1 | C=Cc1c[c]c(C(C)(C)C)cc1 + [H] | 465.4
cyclopropyl: CC(C)(C)c1ccc(C2CC2)cc1 | CC(C)(C)c1[c]cc(C2CC2)cc1 + [H] | 465.1
methoxy: COc1ccc(C(C)(C)C)cc1 | COc1c[c]c(C(C)(C)C)cc1 + [H] | 463.9
fluoromethyl: CC(C)(C)c1ccc(CF)cc1 | CC(C)(C)c1[c]cc(CF)cc1 + [H] | 465.8
dimethylamino: CN(C)c1ccc(C(C)(C)C)cc1 | CN(C)c1c[c]c(C(C)(C)C)cc1 + [H] | 464.1
phosphonooxy: CC(C)(C)c1ccc(OP(=O)(O)O)cc1 | CC(C)(C)c1[c]cc(OP(=O)(O)O)cc1 + [H] | 466.7
4-methylphenyl: Cc1ccc(-c2ccc(C(C)(C)C)cc2)cc1 | Cc1ccc(-c2c[c]c(C(C)(C)C)cc2)cc1 + [H] | 465.3
nitrooxy: CC(C)(C)c1ccc(O[N+](=O)[O-])cc1 | CC(C)(C)c1[c]cc(O[N+](=O)[O-])cc1 + [H] | 467.7
sulfooxy: CC(C)(C)c1ccc(OS(=O)(=O)O)cc1 | CC(C)(C)c1[c]cc(OS(=O)(=O)O)cc1 + [H] | 468.0
nitro: CC(C)(C)c1ccc([N+](=O)[O-])cc1 | CC(C)(C)c1[c]cc([N+](=O)[O-])cc1 + [H] | 468.8
trifluoromethyl: CC(C)(C)c1ccc(C(F)(F)F)cc1 | CC(C)(C)c1[c]cc(C(F)(F)F)cc1 + [H] | 468.2
cyanomethyl: CC(C)(C)c1ccc(CC#N)cc1 | CC(C)(C)c1[c]cc(CC#N)cc1 + [H] | 466.6
fluoro: CC(C)(C)c1ccc(F)cc1 | CC(C)(C)c1[c]cc(F)cc1 + [H] | 466.7

## Proton affinity

substituent: molecule | product | proton affinity (kJ/mol)
cyanomethyl: CCC(O)CC#N | CCC([OH2+])CC#N | 765.5
cyano: CCC(O)C#N | CCC([OH2+])C#N | 719.6
fluoromethyl: CCC(O)CF | CCC([OH2+])CF | 782.7
ethynyl: C#CC(O)CC | C#CC([OH2+])CC | 782.6
chloromethyl: CCC(O)CCl | CCC([OH2+])CCl | 785.1
vinyl: C=CC(O)CC | C=CC([OH2+])CC | 805.7
hydroxymethyl: CCC(O)CO | CCC([OH2+])CO | 819.6